# Conformers, computed (isolated molecules, atoms numbered as in the SMILES, hydrogens last, machine-learned potential, ±0.4 kJ/mol)

## C=C[C@@H](CC)S/C=C/OC

conformer  shape                                                                                       ΔE (kJ/mol)
1          C1-C2-C3-C4 129°; C2-C3-C4-C5 -64°; C2-C3-S6-C7 61°; C3-S6-C7-C8 114°; C7-C8-O9-C10 1°      0.0
2          C1-C2-C3-C4 -11°; C2-C3-C4-C5 -172°; C2-C3-S6-C7 -64°; C3-S6-C7-C8 -115°; C7-C8-O9-C10 -2°  1.3
3          C1-C2-C3-C4 -21°; C2-C3-C4-C5 -67°; C2-C3-S6-C7 -70°; C3-S6-C7-C8 100°; C7-C8-O9-C10 2°     6.0
4          C1-C2-C3-C4 123°; C2-C3-C4-C5 -66°; C2-C3-S6-C7 180°; C3-S6-C7-C8 -106°; C7-C8-O9-C10 -1°   7.1
5          C1-C2-C3-C4 134°; C2-C3-C4-C5 -63°; C2-C3-S6-C7 71°; C3-S6-C7-C8 -104°; C7-C8-O9-C10 -172°  9.7

## C=C[C@@H](CC)S/C=C\OC

conformer  shape                                                                                        ΔE (kJ/mol)
1          C1-C2-C3-C4 125°; C2-C3-C4-C5 -65°; C2-C3-S6-C7 61°; C3-S6-C7-C8 161°; C7-C8-O9-C10 -167°    0.0
2          C1-C2-C3-C4 130°; C2-C3-C4-C5 -66°; C2-C3-S6-C7 57°; C3-S6-C7-C8 50°; C7-C8-O9-C10 169°      0.2
3          C1-C2-C3-C4 -10°; C2-C3-C4-C5 -173°; C2-C3-S6-C7 -65°; C3-S6-C7-C8 -150°; C7-C8-O9-C10 163°  1.8
4          C1-C2-C3-C4 122°; C2-C3-C4-C5 -173°; C2-C3-S6-C7 62°; C3-S6-C7-C8 -180°; C7-C8-O9-C10 167°   2.8

## O=S(=O)(Nc1cccc(/C=N/c2ccccc2)c1)c1c[nH]nn1

conformer  shape                                                                                                ΔE (kJ/mol)
1          O1-S2-N4-C5 -56°; S2-N4-C5-C6 -113°; C8-C9-C10-N11 1°; C10-N11-C12-C13 140°; O1-S2-C19-C20 -9°       0.0
2          O1-S2-N4-C5 172°; S2-N4-C5-C6 -112°; C8-C9-C10-N11 2°; C10-N11-C12-C13 43°; O1-S2-C19-C20 126°       0.0
3          O1-S2-N4-C5 -54°; S2-N4-C5-C6 70°; C8-C9-C10-N11 180°; C10-N11-C12-C13 -140°; O1-S2-C19-C20 -7°      0.3
4          O1-S2-N4-C5 -171°; S2-N4-C5-C6 -67°; C8-C9-C10-N11 -179°; C10-N11-C12-C13 139°; O1-S2-C19-C20 -123°  0.3
5          O1-S2-N4-C5 -164°; S2-N4-C5-C6 147°; C8-C9-C10-N11 -171°; C10-N11-C12-C13 42°; O1-S2-C19-C20 -134°   2.8

## CC(C)[C@@H]1NC[C@@H]2CCCSC[C@@H](Cc3ccco3)[C@H]21

conformer  shape                                                         ΔE (kJ/mol)
1          C1-C2-C4-N5 -59°; C12-C13-C14-C15 -64°; C13-C14-C15-C16 115°  0.0
2          C1-C2-C4-N5 -60°; C12-C13-C14-C15 78°; C13-C14-C15-C16 121°   0.3
3          C1-C2-C4-N5 55°; C12-C13-C14-C15 -172°; C13-C14-C15-C16 82°   2.0
4          C1-C2-C4-N5 -62°; C12-C13-C14-C15 -171°; C13-C14-C15-C16 70°  2.5
5          C1-C2-C4-N5 66°; C12-C13-C14-C15 -61°; C13-C14-C15-C16 117°   3.9

## CC(C)[C@@H]1NC[C@H]2CCCSC[C@@H](Cc3ccco3)[C@@H]21

conformer  shape                                                         ΔE (kJ/mol)
1          C1-C2-C4-N5 56°; C12-C13-C14-C15 -68°; C13-C14-C15-C16 119°   0.0
2          C1-C2-C4-N5 57°; C12-C13-C14-C15 71°; C13-C14-C15-C16 113°    1.1
3          C1-C2-C4-N5 -37°; C12-C13-C14-C15 -60°; C13-C14-C15-C16 115°  4.3
4          C1-C2-C4-N5 -39°; C12-C13-C14-C15 -68°; C13-C14-C15-C16 -43°  7.2

## CC(C)[C@@H]1NC[C@H]2CCCSC[C@@H](Cc3ccco3)[C@H]21

conformer  shape                                                          ΔE (kJ/mol)
1          C1-C2-C4-N5 -174°; C12-C13-C14-C15 -58°; C13-C14-C15-C16 118°  0.0
2          C1-C2-C4-N5 -60°; C12-C13-C14-C15 -59°; C13-C14-C15-C16 118°   1.6
3          C1-C2-C4-N5 56°; C12-C13-C14-C15 -170°; C13-C14-C15-C16 -124°  1.7
4          C1-C2-C4-N5 172°; C12-C13-C14-C15 -55°; C13-C14-C15-C16 113°   5.4